Bond lengths and angles of NCCCCC(N)=O (calculated, isolated molecules, atoms numbered as in the SMILES, hydrogens last)

bond	length (Å)
N1-C2	1.474
C2-C3	1.530
C3-C4	1.528
C4-C5	1.529
C5-C6	1.515
C6-N7	1.359
C6=O8	1.219

angle	value (degrees)
N1-C2-C3	111.7
C2-C3-C4	114.3
C3-C4-C5	114.9
C4-C5-C6	111.1
C5-C6-N7	114.9
C5-C6-O8	121.9
N7-C6-O8	123.2